## Interaction energies, computed (gas phase, molecules kept rigid in the shapes that they have in contact, zero with the same shapes far apart, ±0.1 kcal/mol)

### NC#[N+][O-] and CS, H···S

distance (Å)  interaction energy (kcal/mol)
2.19          -3.8
2.39          -6.3
2.59          -6.8
2.79          -6.5
2.99          -5.8
3.29          -4.6
3.59          -3.6
4.09          -2.3
4.59          -1.5
5.59          -0.7
6.59          -0.4
8.59          -0.2

### O[C@@H]1C=CCC1 and c1ccncc1, C···N

distance (Å)  interaction energy (kcal/mol)
3.07          -2.3
3.27          -4.4
3.47          -4.9
3.67          -4.6
3.87          -4.0
4.17          -3.1
4.47          -2.3
4.97          -1.4
5.47          -0.9
6.47          -0.4
7.47          -0.2
9.47          -0.1

### [C-]#[N+]CCOC and CC=O, C···C

distance (Å)  interaction energy (kcal/mol)
2.92          -4.1
3.12          -6.0
3.32          -6.5
3.52          -6.2
3.72          -5.7
4.02          -4.7
4.32          -3.9
4.82          -2.8
5.32          -2.0
6.32          -1.1
7.32          -0.6
9.32          -0.3

### CNC(C)=O and [SiH4], O···Si

distance (Å)  interaction energy (kcal/mol)
2.69          -1.4
2.89          -2.8
3.09          -3.2
3.29          -3.0
3.49          -2.6
3.79          -1.9
4.09          -1.4
4.59          -0.8
5.09          -0.5
6.09          -0.2
7.09          -0.1
9.09          0.0

### C/C=C/C(C)C and Clc1ccccc1, C···Cl

distance (Å)  interaction energy (kcal/mol)
3.52          -1.9
3.72          -3.1
3.92          -3.4
4.12          -3.2
4.32          -2.8
4.62          -2.2
4.92          -1.7
5.42          -1.1
5.92          -0.7
6.92          -0.3
7.92          -0.1
9.92          0.0

### CNC(C)=O and CC(N)=O, O···H

distance (Å)  interaction energy (kcal/mol)
1.51          -4.7
1.71          -9.9
1.91          -11.0
2.11          -10.4
2.31          -9.2
2.61          -7.2
2.91          -5.5
3.41          -3.5
3.91          -2.3
4.91          -1.1
5.91          -0.6
7.91          -0.3